# Conformers, calculated (isolated molecules, atoms numbered as in the SMILES, hydrogens last, from a machine-learned potential, ±0.1 kcal/mol)

## O=C(O)CNC(=O)NCCc1ccccc1

conformer: shape, energy above the lowest (kcal/mol)
1: O1-C2-O3-H17 1°; O1-C2-C4-N5 -10°; C2-C4-N5-C6 -74°; C4-N5-C6-O7 -15°; N5-C6-N8-C9 -167°, 0.00
2: O1-C2-O3-H17 179°; O1-C2-C4-N5 -117°; C2-C4-N5-C6 -74°; C4-N5-C6-O7 -2°; N5-C6-N8-C9 -160°; hydrogen bond O3-H···O7 1.74 Å, 0.21
3: O1-C2-O3-H17 -1°; O1-C2-C4-N5 -6°; C2-C4-N5-C6 157°; C4-N5-C6-O7 12°; N5-C6-N8-C9 -166°, 0.74
4: O1-C2-O3-H17 0°; O1-C2-C4-N5 -12°; C2-C4-N5-C6 -77°; C4-N5-C6-O7 -15°; N5-C6-N8-C9 168°, 0.98
5: O1-C2-O3-H17 1°; O1-C2-C4-N5 6°; C2-C4-N5-C6 -153°; C4-N5-C6-O7 -11°; N5-C6-N8-C9 168°, 1.75

## C=CC[C@H](C=O)C[S@](C)=O

1: C1-C2-C3-C4 -121°; C2-C3-C4-C5 -169°; C3-C4-C5-O6 -115°; C3-C4-C7-S8 -161°; C4-C7-S8-C9 172°, 0.00
2: C1-C2-C3-C4 -104°; C2-C3-C4-C5 69°; C3-C4-C5-O6 -136°; C3-C4-C7-S8 -66°; C4-C7-S8-C9 -178°, 0.58
3: C1-C2-C3-C4 120°; C2-C3-C4-C5 -68°; C3-C4-C5-O6 -132°; C3-C4-C7-S8 -83°; C4-C7-S8-C9 176°, 0.68
4: C1-C2-C3-C4 120°; C2-C3-C4-C5 -61°; C3-C4-C5-O6 -109°; C3-C4-C7-S8 -161°; C4-C7-S8-C9 177°, 0.77
5: C1-C2-C3-C4 -113°; C2-C3-C4-C5 66°; C3-C4-C5-O6 -122°; C3-C4-C7-S8 -157°; C4-C7-S8-C9 177°, 0.79

## CO[C@H]1[C@H]2NCC[C@H]2C[C@@H]1C#Cn1ncnn1

1: C1-O2-C3-C4 72°, 0.00
2: C1-O2-C3-C4 73°, 0.26
3: C1-O2-C3-C4 74°, 0.26
4: C1-O2-C3-C4 166°, 0.53
5: C1-O2-C3-C4 77°, 0.86

## CO[C@H]1[C@H]2NCC[C@@H]2C[C@H]1C#Cn1ncnn1

1: C1-O2-C3-C4 151°, 0.00
2: C1-O2-C3-C4 151°, 0.11
3: C1-O2-C3-C4 88°, 1.15
4: C1-O2-C3-C4 102°, 1.26
5: C1-O2-C3-C4 102°, 1.28

## CO[C@H]1[C@H]2NCC[C@@H]2C[C@@H]1C#Cn1ncnn1

1: C1-O2-C3-C4 169°, 0.00
2: C1-O2-C3-C4 168°, 0.04
3: C1-O2-C3-C4 85°, 0.74
4: C1-O2-C3-C4 94°, 0.80
5: C1-O2-C3-C4 168°, 2.01

## C#CC[C@H](C=C)OC/C=C/c1ccccc1

1: C2-C3-C4-C5 -66°; C3-C4-C5-C6 117°; C3-C4-O7-C8 -174°; C4-O7-C8-C9 66°; O7-C8-C9-C10 -121°, 0.00
2: C2-C3-C4-C5 -174°; C3-C4-C5-C6 120°; C3-C4-O7-C8 -168°; C4-O7-C8-C9 80°; O7-C8-C9-C10 9°, 0.46
3: C2-C3-C4-C5 -173°; C3-C4-C5-C6 121°; C3-C4-O7-C8 -169°; C4-O7-C8-C9 79°; O7-C8-C9-C10 11°, 0.58
4: C2-C3-C4-C5 -65°; C3-C4-C5-C6 118°; C3-C4-O7-C8 -167°; C4-O7-C8-C9 -177°; O7-C8-C9-C10 3°, 0.89
5: C2-C3-C4-C5 -171°; C3-C4-C5-C6 -110°; C3-C4-O7-C8 -155°; C4-O7-C8-C9 -170°; O7-C8-C9-C10 1°, 1.35